# Computed bond strengths (gas phase, 298.15 K, some bonds left out, ±0.02 eV)

## N#CCCOC=O

bond	radicals formed	bond dissociation enthalpy (eV)
C-C	[C]#N + [CH2]COC=O	5.209
C-C	[CH2]C#N + [CH2]OC=O	3.546
C-O	[CH2]CC#N + [O]C=O	3.965
C-O	N#CCC[O] + [CH]=O (formyl radical)	4.312
C-H	N#C[CH]COC=O + [H] (hydrogen atom)	4.090
C-H	N#CC[CH]OC=O + [H] (hydrogen atom)	4.315
C-H	N#CCCO[C]=O + [H] (hydrogen atom)	4.340

## COC(=O)CN

bond	radicals formed	bond dissociation enthalpy (eV)
C-O	C[O] (methoxy radical) + NC[C]=O	4.324
C-C	CO[C]=O + [CH2]N	3.766
C-N	[CH2]C(=O)OC + [NH2] (amino radical)	3.574
C-H	[CH2]OC(=O)CN + [H] (hydrogen atom)	4.314
C-H	COC(=O)[CH]N + [H] (hydrogen atom)	3.507
N-H	COC(=O)C[NH] + [H] (hydrogen atom)	4.363

## O=c1cc(C(F)(F)F)[nH]c(=O)[nH]1

bond	radicals formed	bond dissociation enthalpy (eV)
C-C	O=c1c[c][nH]c(=O)[nH]1 + F[C](F)F	4.627
C-F	O=c1cc([C](F)F)[nH]c(=O)[nH]1 + [F] (fluorine atom)	5.068
C-H	O=c1[c]c(C(F)(F)F)[nH]c(=O)[nH]1 + [H] (hydrogen atom)	5.244
N-H	O=C1C=C(C(F)(F)F)[N]C(=O)N1 + [H] (hydrogen atom)	4.418
N-H	O=C1C=C(C(F)(F)F)NC(=O)[N]1 + [H] (hydrogen atom)	5.327

## COc1ccc(C2C=CC2)cc1

bond	radicals formed	bond dissociation enthalpy (eV)
C-O	[CH3] (methyl radical) + [O]c1ccc(C2C=CC2)cc1	2.747
C-O	C[O] (methoxy radical) + [c]1ccc(C2C=CC2)cc1	4.411
C-C	COc1cc[c]cc1 + [CH]1C=CC1	4.124
C-H	[CH2]Oc1ccc(C2C=CC2)cc1 + [H] (hydrogen atom)	4.225
C-H	COc1[c]cc(C2C=CC2)cc1 + [H] (hydrogen atom)	4.873
C-H	COc1c[c]c(C2C=CC2)cc1 + [H] (hydrogen atom)	4.874
C-H	COc1ccc([C]2C=CC2)cc1 + [H] (hydrogen atom)	3.505
C-H	COc1ccc(C2[C]=CC2)cc1 + [H] (hydrogen atom)	4.834
C-H	COc1ccc(C2C=[C]C2)cc1 + [H] (hydrogen atom)	4.839
C-H	COc1ccc(C2[CH]C=C2)cc1 + [H] (hydrogen atom)	3.934